## Reaction thermochemistry, calculated (gas phase, 298.15 K, machine-learned potential, ±0.03 eV)

reaction	heat of reaction (eV)
C=CCOC(=O)c1cccc(C2CC2)c1 + C -> C=CC + COC(=O)c1cccc(C2CC2)c1	0.157
C=CCOC(=O)c1cccc(C2CC2)c1 + [H][H] -> C=CCOC(=O)c1cccc(CCC)c1	-1.539
C=CCOC(=O)c1cccc(C2CC2)c1 + ClCl -> C=CCOC(=O)c1cccc(C2(Cl)CC2)c1 + Cl	-1.207
C=CCOC(=O)c1cccc(C2CC2)c1 + Br -> CC(Br)COC(=O)c1cccc(C2CC2)c1	-0.870
FC=C=CCCl + C -> C=C=CF + CCCl	0.119
FC=C=CCCl + O -> OC(=CF)CCCl	-1.329
FC=C=CCCl + O -> OCC=C=CF + Cl	0.211
FC=C=CCCl + BrBr -> FC(Br)C(Br)=CCCl	-1.755
CP(C)COC(=O)OCCCl + O -> CP(C)CO + O=C(O)OCCCl	0.203
CP(C)COC(=O)OCCCl + C -> CCOC(=O)OCP(C)C + CCl	0.103
CP(C)COC(=O)OCCCl + ClCl -> CP(C)C(Cl)OC(=O)OCCCl + Cl	-1.238
CP(C)COC(=O)OCCCl + O -> CP(C)COC(=O)O + OCCCl	0.095
N#Cc1ncncn1 + O -> NC(=O)c1ncncn1	-1.012
N#Cc1ncncn1 + ClCl -> N#Cc1ncnc(Cl)n1 + Cl	-1.245
N#Cc1ncncn1 + C -> C#N + Cc1ncncn1	-0.114
N#Cc1ncncn1 + O[N+](=O)[O-] -> N#Cc1ncnc([N+](=O)[O-])n1 + O	-0.848